## Computed reaction enthalpies from bond strengths (isolated molecules, 298.15 K, bond dissociation enthalpies in kJ/mol, ±1.8 kJ/mol)

CNC(=O)N[SiH3] + methane (C) → C[SiH3] + CNC(N)=O; broken Si-N in CNC(=O)N[SiH3] 445, C-H in methane (C) 438; formed Si-C in C[SiH3] 372, N-H in CNC(N)=O 448; ΔH 883 - 820 = 63 kJ/mol